Calculated heats of reaction (isolated molecules, 298.15 K, ±2 to 5 kJ/mol):

reaction,reaction enthalpy (kJ/mol)
CC(C)(C)CC(=O)OCOCCl + hydrogen chloride (Cl) ⇌ COCOC(=O)CC(C)(C)C + chlorine (ClCl),129.7
neopentane (CC(C)(C)C) + COCOC(C)=O ⇌ COCOC(=O)CC(C)(C)C + methane (C),-10.0
COCOC(=O)CC(C)(C)CCl + hydrogen chloride (Cl) ⇌ COCOC(=O)CC(C)(C)C + chlorine (ClCl),117.8
CCC(C)(C)C + COCOC=O ⇌ COCOC(=O)CC(C)(C)C + methane (C),-46.0
CC(C)(C)CC(=O)O + COCO ⇌ COCOC(=O)CC(C)(C)C + water (O),-6.1
O=C1C=CCO1 + hydrogen chloride (Cl) ⇌ O=C1OCCC1Cl,-32.0
O=C1OCC(Cl)C1Cl + hydrogen chloride (Cl) ⇌ O=C1OCCC1Cl + chlorine (ClCl),114.5
O=C1OCCC1O + hydrogen chloride (Cl) ⇌ O=C1OCCC1Cl + water (O),-6.5
O=C1OC(Cl)CC1Cl + hydrogen chloride (Cl) ⇌ O=C1OCCC1Cl + chlorine (ClCl),125.0
COCC(Cl)Cc1ccc(C(N)=O)cc1 ⇌ COCC(Cl)Cc1ccc(C#N)cc1 + water (O),70.4
COCC(Cl)Cc1ccc(C#N)cc1[N+](=O)[O-] + water (O) ⇌ COCC(Cl)Cc1ccc(C#N)cc1 + nitric acid (O[N+](=O)[O-]),103.8
CC(Cl)Cc1ccc(C#N)cc1 + dimethyl ether (COC) ⇌ COCC(Cl)Cc1ccc(C#N)cc1 + methane (C),-24.4
COCC(O)Cc1ccc(C#N)cc1 + hydrogen chloride (Cl) ⇌ COCC(Cl)Cc1ccc(C#N)cc1 + water (O),-16.2
COCC=Cc1ccc(C#N)cc1 + hydrogen chloride (Cl) ⇌ COCC(Cl)Cc1ccc(C#N)cc1,-60.6
COCC(Cl)Cc1ccc(C#N)c(Cl)c1 + hydrogen chloride (Cl) ⇌ COCC(Cl)Cc1ccc(C#N)cc1 + chlorine (ClCl),115.9
N#Cc1ccc(CC(Cl)COCCl)cc1 + hydrogen chloride (Cl) ⇌ COCC(Cl)Cc1ccc(C#N)cc1 + chlorine (ClCl),130.6
COC=CCc1ccc(C#N)cc1 + hydrogen chloride (Cl) ⇌ COCC(Cl)Cc1ccc(C#N)cc1,-53.9
CC(C)(C)C1CCC(=O)O1 + carbon dioxide (O=C=O) ⇌ CC(C)(C)C1CC(C(=O)O)C(=O)O1,28.5
ethane (CC) + CC(C)C1CC(C(=O)O)C(=O)O1 ⇌ CC(C)(C)C1CC(C(=O)O)C(=O)O1 + methane (C),-19.4
COC(=O)C1CC(C(C)(C)C)OC1=O + water (O) ⇌ CC(C)(C)C1CC(C(=O)O)C(=O)O1 + methanol (CO),17.4
CC(C)(C)C1(Cl)CC(C(=O)O)C(=O)O1 + hydrogen chloride (Cl) ⇌ CC(C)(C)C1CC(C(=O)O)C(=O)O1 + chlorine (ClCl),128.4
isobutane (CC(C)C) + CC1CC(C(=O)O)C(=O)O1 ⇌ CC(C)(C)C1CC(C(=O)O)C(=O)O1 + methane (C),-20.1
CNC(=O)C1CC(C(C)(C)C)OC1=O + water (O) ⇌ CC(C)(C)C1CC(C(=O)O)C(=O)O1 + methylamine (CN),42.0
CC(C)(CCl)C1CC(C(=O)O)C(=O)O1 + hydrogen chloride (Cl) ⇌ CC(C)(C)C1CC(C(=O)O)C(=O)O1 + chlorine (ClCl),118.1
NNc1cc([N+](=O)[O-])c(C(=O)NC2CCNC3CC3C2)nc1Cl + water (O) ⇌ NNc1ccc(C(=O)NC2CCNC3CC3C2)nc1Cl + nitric acid (O[N+](=O)[O-]),68.8
NNc1ccc(C(=O)NC2CCNC3CC3C2Cl)nc1Cl + hydrogen chloride (Cl) ⇌ NNc1ccc(C(=O)NC2CCNC3CC3C2)nc1Cl + chlorine (ClCl),117.8
CC1CNCCC(NC(=O)c2ccc(NN)c(Cl)n2)C1 ⇌ NNc1ccc(C(=O)NC2CCNC3CC3C2)nc1Cl + hydrogen ([H][H]),144.9
NNc1ccc(C(=O)NC2CCNC3C(Cl)C3C2)nc1Cl + hydrogen chloride (Cl) ⇌ NNc1ccc(C(=O)NC2CCNC3CC3C2)nc1Cl + chlorine (ClCl),117.2
NNc1c([N+](=O)[O-])cc(C(=O)NC2CCNC3CC3C2)nc1Cl + water (O) ⇌ NNc1ccc(C(=O)NC2CCNC3CC3C2)nc1Cl + nitric acid (O[N+](=O)[O-]),102.2
NNc1c(Cl)cc(C(=O)NC2CCNC3CC3C2)nc1Cl + hydrogen chloride (Cl) ⇌ NNc1ccc(C(=O)NC2CCNC3CC3C2)nc1Cl + chlorine (ClCl),112.0
NNc1cc(Cl)c(C(=O)NC2CCNC3CC3C2)nc1Cl + hydrogen chloride (Cl) ⇌ NNc1ccc(C(=O)NC2CCNC3CC3C2)nc1Cl + chlorine (ClCl),83.7
NC1CCNC2CC2C1 + NNc1ccc(C(=O)O)nc1Cl ⇌ NNc1ccc(C(=O)NC2CCNC3CC3C2)nc1Cl + water (O),-42.7
CC1CC(=O)N(C=O)C1 + hydrogen ([H][H]) ⇌ CC1CC(=O)N(CO)C1,-36.4
O=C1CC(CCl)CN1CO + hydrogen chloride (Cl) ⇌ CC1CC(=O)N(CO)C1 + chlorine (ClCl),118.3
CC1CC(=O)N(C(O)Cl)C1 + hydrogen chloride (Cl) ⇌ CC1CC(=O)N(CO)C1 + chlorine (ClCl),141.6
NCN1C(=O)CC(N)C1Cl + hydrogen chloride (Cl) ⇌ NCN1CC(N)CC1=O + chlorine (ClCl),146.6
NCN1CC(N)C(Cl)C1=O + hydrogen chloride (Cl) ⇌ NCN1CC(N)CC1=O + chlorine (ClCl),117.1
C=CCCOC(=O)C=Cc1ccc(F)cc1[N+](=O)[O-] + water (O) ⇌ C=CCCOC(=O)C=Cc1ccc(F)cc1 + nitric acid (O[N+](=O)[O-]),100.5
C=CCCOC(=O)CCc1ccc(F)cc1 ⇌ C=CCCOC(=O)C=Cc1ccc(F)cc1 + hydrogen ([H][H]),112.6
CC(O)CCOC(=O)C=Cc1ccc(F)cc1 ⇌ C=CCCOC(=O)C=Cc1ccc(F)cc1 + water (O),51.5
CC(Cl)CCOC(=O)C=Cc1ccc(F)cc1 ⇌ C=CCCOC(=O)C=Cc1ccc(F)cc1 + hydrogen chloride (Cl),77.7
CCCCOC(=O)C=Cc1ccc(F)cc1 ⇌ C=CCCOC(=O)C=Cc1ccc(F)cc1 + hydrogen ([H][H]),127.4
C=CCCOC(=O)C=Cc1ccc(F)c([N+](=O)[O-])c1 + water (O) ⇌ C=CCCOC(=O)C=Cc1ccc(F)cc1 + nitric acid (O[N+](=O)[O-]),93.9
C=CCCOC(=O)C=Cc1ccc(F)c(Cl)c1 + hydrogen chloride (Cl) ⇌ C=CCCOC(=O)C=Cc1ccc(F)cc1 + chlorine (ClCl),110.0
O=C(C=Cc1ccc(F)cc1)OCCC(Br)CBr ⇌ C=CCCOC(=O)C=Cc1ccc(F)cc1 + bromine (BrBr),126.3
acetic acid (CC(=O)O) + Nc1nc(F)cs1 ⇌ CC(=O)Nc1nc(F)cs1 + water (O),-11.3
ethane (CC) + O=CNc1nc(F)cs1 ⇌ CC(=O)Nc1nc(F)cs1 + methane (C),-40.8
O=C(CCl)Nc1nc(F)cs1 + hydrogen chloride (Cl) ⇌ CC(=O)Nc1nc(F)cs1 + chlorine (ClCl),107.2
CC(=O)Nc1nc(F)c(Cl)s1 + hydrogen chloride (Cl) ⇌ CC(=O)Nc1nc(F)cs1 + chlorine (ClCl),96.4
CC(=O)Nc1nc(F)c([N+](=O)[O-])s1 + water (O) ⇌ CC(=O)Nc1nc(F)cs1 + nitric acid (O[N+](=O)[O-]),94.2
CCC(N)=O + CCCCC#N ⇌ N#CCCCCCC(N)=O + methane (C),-17.4
ammonia (N) + N#CCCCCCC(=O)O ⇌ N#CCCCCCC(N)=O + water (O),-5.8
N#CCC(Cl)CCCC(N)=O + hydrogen chloride (Cl) ⇌ N#CCCCCCC(N)=O + chlorine (ClCl),123.0
acetamide (CC(N)=O) + CCCCCC#N ⇌ N#CCCCCCC(N)=O + methane (C),-17.6
N#CC(Cl)CCCCC(N)=O + hydrogen chloride (Cl) ⇌ N#CCCCCCC(N)=O + chlorine (ClCl),101.7
NC(=O)CCCCCC(N)=O ⇌ N#CCCCCCC(N)=O + water (O),78.3
isobutane (CC(C)C) + Cc1cnn[nH]1 ⇌ CC(C)(C)c1cnn[nH]1 + methane (C),-18.2
CC(C)(CCl)c1cnn[nH]1 + hydrogen chloride (Cl) ⇌ CC(C)(C)c1cnn[nH]1 + chlorine (ClCl),120.3
CC(C)(C)c1[nH]nnc1Cl + hydrogen chloride (Cl) ⇌ CC(C)(C)c1cnn[nH]1 + chlorine (ClCl),111.2
CC(C)(C)c1[nH]nnc1[N+](=O)[O-] + water (O) ⇌ CC(C)(C)c1cnn[nH]1 + nitric acid (O[N+](=O)[O-]),101.1
acetylene (C#C) + CC1CN1[Si](C)(C)C ⇌ C#CC1CN1[Si](C)(C)C + methane (C),-19.9
C#CC1C(Cl)N1[Si](C)(C)C + hydrogen chloride (Cl) ⇌ C#CC1CN1[Si](C)(C)C + chlorine (ClCl),129.2
C=CC1CN1[Si](C)(C)C ⇌ C#CC1CN1[Si](C)(C)C + hydrogen ([H][H]),179.3
C#CC1(Cl)CN1[Si](C)(C)C + hydrogen chloride (Cl) ⇌ C#CC1CN1[Si](C)(C)C + chlorine (ClCl),119.8